**Effects of one substituent (computed, isolated molecules, 298.15 K, ±0.6 kcal/mol)**

Addition of methanol to the carbonyl group with CO

| substituent | molecule | product | reaction enthalpy (kcal/mol) |
| --- | --- | --- | --- |
| propynyl | CC#CC(O)C(=O)CCOC | CC#CC(O)C(O)(CCOC)OC | -10.2 |
| chloromethyl | COCCC(=O)C(O)CCl | COCCC(O)(OC)C(O)CCl | -8.6 |
| fluoromethyl | COCCC(=O)C(O)CF | COCCC(O)(OC)C(O)CF | -6.2 |
| 2-hydroxyethyl | COCCC(=O)C(O)CCO | COCCC(O)(OC)C(O)CCO | -9.5 |
| 2-furyl | COCCC(=O)C(O)c1ccco1 | COCCC(O)(OC)C(O)c1ccco1 | -10.5 |
| H | COCCC(=O)CO | COCCC(O)(CO)OC | -10.7 |

Deprotonation enthalpy

| substituent | molecule | product | deprotonation enthalpy (kcal/mol) |
| --- | --- | --- | --- |
| cyano | N#CCSSCC=O | N#CCSS[CH-]C=O | 333.2 |
| carbamoyl | NC(=O)CSSCC=O | NC(=O)CSS[CH-]C=O | 330.8 |
| H | CSSCC=O | CSS[CH-]C=O | 342.2 |
| hydroxymethyl | O=CCSSCCO | O=C[CH-]SSCCO | 338.7 |
| benzyl | O=CCSSCCc1ccccc1 | O=C[CH-]SSCCc1ccccc1 | 338.5 |
| vinyl | C=CCSSCC=O | C=CCSS[CH-]C=O | 343.4 |
| methoxy | COCSSCC=O | COCSS[CH-]C=O | 342.8 |
| trifluoromethoxy | O=CCSSCOC(F)(F)F | O=C[CH-]SSCOC(F)(F)F | 335.7 |

Proton affinity

| substituent | molecule | product | proton affinity (kcal/mol) |
| --- | --- | --- | --- |
| cyano | Cc1ccc(CC(=O)CC#N)cc1 | Cc1ccc(CC(=[OH+])CC#N)cc1 | 193.0 |
| silyl | Cc1ccc(CC(=O)C[SiH3])cc1 | Cc1ccc(CC(=[OH+])C[SiH3])cc1 | 210.6 |
| methoxymethyl | COCCC(=O)Cc1ccc(C)cc1 | COCCC(=[OH+])Cc1ccc(C)cc1 | 216.3 |
| cyclobutyl | Cc1ccc(CC(=O)CC2CCC2)cc1 | Cc1ccc(CC(=[OH+])CC2CCC2)cc1 | 209.9 |
| 2-hydroxyethyl | Cc1ccc(CC(=O)CCCO)cc1 | Cc1ccc(CC(=[OH+])CCCO)cc1 | 217.7 |
| difluoromethyl | Cc1ccc(CC(=O)CC(F)F)cc1 | Cc1ccc(CC(=[OH+])CC(F)F)cc1 | 199.6 |
| H | CC(=O)Cc1ccc(C)cc1 | CC(=[OH+])Cc1ccc(C)cc1 | 206.2 |